## Computed conformers (gas phase, atoms numbered as in the SMILES, hydrogens last, from a machine-learned potential, ±0.004 eV)

### Cc1cccc(S(C)(=O)=O)c1C[C@H](OC(C)(C)C)[N+](=O)[O-]

conformer	shape	relative energy (eV)
1	C5-C6-S7-C8 105°; C6-C11-C12-C13 -86°; C11-C12-C13-O14 -51°; C12-C13-O14-C15 146°; C13-O14-C15-C16 55°	0.000
2	C5-C6-S7-C8 -101°; C6-C11-C12-C13 81°; C11-C12-C13-O14 179°; C12-C13-O14-C15 154°; C13-O14-C15-C16 -73°	0.041
3	C5-C6-S7-C8 5°; C6-C11-C12-C13 -86°; C11-C12-C13-O14 -54°; C12-C13-O14-C15 149°; C13-O14-C15-C16 171°	0.105
4	C5-C6-S7-C8 1°; C6-C11-C12-C13 83°; C11-C12-C13-O14 179°; C12-C13-O14-C15 152°; C13-O14-C15-C16 51°	0.124

### C1CC[C@H]2NOC[C@@H]2C1

conformer	shape	relative energy (eV)
1	N5 on C4 equatorial; C7 on C8 equatorial	0.000
2	N5 on C4 equatorial; C7 on C8 equatorial	0.065
3	differs in other angles	0.302